Conformers (computed, isolated molecules, atoms numbered as in the SMILES, hydrogens last, ±0.004 eV)

**C/N=C\C=C\c1ccc(C)cc1**

| conformer | shape | ΔE (eV) |
| --- | --- | --- |
| 1 | N2-C3-C4-C5 180°; C4-C5-C6-C7 -3° | 0.000 |
| 2 | N2-C3-C4-C5 -39°; C4-C5-C6-C7 180° | 0.158 |

**C=CC[C@H]([SiH3])Cl**

| conformer | shape | ΔE (eV) |
| --- | --- | --- |
| 1 | C1-C2-C3-C4 119°; C2-C3-C4-Si5 -176° | 0.000 |
| 2 | C1-C2-C3-C4 -118°; C2-C3-C4-Si5 53° | 0.002 |
| 3 | C1-C2-C3-C4 119°; C2-C3-C4-Si5 -65° | 0.007 |
| 4 | C1-C2-C3-C4 -112°; C2-C3-C4-Si5 -66° | 0.016 |
| 5 | C1-C2-C3-C4 3°; C2-C3-C4-Si5 -171° | 0.040 |

**CC(=O)Nc1ccnnc1C(=O)N[C@H]1CCC[C@H]2SCC[C@H]21**

| conformer | shape | ΔE (eV) |
| --- | --- | --- |
| 1 | C1-C2-N4-C5 178°; C2-N4-C5-C6 0°; N9-C10-C11-O12 177°; C10-C11-N13-C14 177°; C11-N13-C14-C15 153°; N13 on C14 equatorial; S19 on C18 equatorial; C21 on C22 axial; hydrogen bond N4-H···O12 1.79 Å | 0.000 |
| 2 | C1-C2-N4-C5 -177°; C2-N4-C5-C6 1°; N9-C10-C11-O12 176°; C10-C11-N13-C14 178°; C11-N13-C14-C15 154°; N13 on C14 equatorial; S19 on C18 equatorial; C21 on C22 axial; hydrogen bond N4-H···O12 1.79 Å | 0.000 |
| 3 | C1-C2-N4-C5 -178°; C2-N4-C5-C6 3°; N9-C10-C11-O12 174°; C10-C11-N13-C14 179°; C11-N13-C14-C15 97°; N13 on C14 axial; S19 on C18 axial; C21 on C22 equatorial; hydrogen bond N4-H···O12 1.78 Å | 0.001 |
| 4 | C1-C2-N4-C5 -177°; C2-N4-C5-C6 -1°; N9-C10-C11-O12 177°; C10-C11-N13-C14 176°; C11-N13-C14-C15 127°; N13 on C14 axial; S19 on C18 axial; C21 on C22 equatorial; hydrogen bond N4-H···O12 1.78 Å | 0.008 |
| 5 | C1-C2-N4-C5 180°; C2-N4-C5-C6 1°; N9-C10-C11-O12 -180°; C10-C11-N13-C14 -178°; C11-N13-C14-C15 106°; N13 on C14 equatorial; S19 on C18 equatorial; C21 on C22 axial; hydrogen bond N4-H···O12 1.79 Å | 0.015 |

**CC(=O)Nc1ccnnc1C(=O)N[C@H]1CCC[C@H]2SCC[C@@H]21**

| conformer | shape | ΔE (eV) |
| --- | --- | --- |
| 1 | C1-C2-N4-C5 178°; C2-N4-C5-C6 -1°; N9-C10-C11-O12 179°; C10-C11-N13-C14 178°; C11-N13-C14-C15 144°; N13 on C14 equatorial; S19 on C18 equatorial; C21 on C22 equatorial; hydrogen bond N4-H···O12 1.79 Å | 0.000 |
| 2 | C1-C2-N4-C5 177°; C2-N4-C5-C6 1°; N9-C10-C11-O12 -180°; C10-C11-N13-C14 -179°; C11-N13-C14-C15 91°; N13 on C14 equatorial; S19 on C18 equatorial; C21 on C22 equatorial; hydrogen bond N4-H···O12 1.79 Å | 0.017 |
| 3 | C1-C2-N4-C5 178°; C2-N4-C5-C6 0°; N9-C10-C11-O12 179°; C10-C11-N13-C14 179°; C11-N13-C14-C15 143°; hydrogen bond N4-H···O12 1.79 Å | 0.272 |
| 4 | C1-C2-N4-C5 -178°; C2-N4-C5-C6 1°; N9-C10-C11-O12 180°; C10-C11-N13-C14 -178°; C11-N13-C14-C15 114°; hydrogen bond N4-H···O12 1.79 Å | 0.280 |